# Computed conformers (gas phase, atoms numbered as in the SMILES, hydrogens last, from a machine-learned potential, ±0.004 eV)

## CCC[C@@H](C(=O)O)[S@@](C)=O

conformer: shape, energy above the lowest (eV)
- 1: C1-C2-C3-C4 -180°; C2-C3-C4-C5 60°; C3-C4-C5-O6 -105°; C4-C5-O7-H19 13°; C3-C4-S8-C9 -178°; hydrogen bond O7-H···O10 1.73 Å, 0.000
- 2: C1-C2-C3-C4 -60°; C2-C3-C4-C5 175°; C3-C4-C5-O6 -100°; C4-C5-O7-H19 10°; C3-C4-S8-C9 -177°; hydrogen bond O7-H···O10 1.73 Å, 0.029
- 3: C1-C2-C3-C4 64°; C2-C3-C4-C5 144°; C3-C4-C5-O6 -100°; C4-C5-O7-H19 12°; C3-C4-S8-C9 -178°; hydrogen bond O7-H···O10 1.71 Å, 0.097
- 4: C1-C2-C3-C4 179°; C2-C3-C4-C5 75°; C3-C4-C5-O6 35°; C4-C5-O7-H19 -178°; C3-C4-S8-C9 -56°, 0.112
- 5: C1-C2-C3-C4 -177°; C2-C3-C4-C5 83°; C3-C4-C5-O6 -13°; C4-C5-O7-H19 -15°; C3-C4-S8-C9 77°; hydrogen bond O7-H···O10 1.72 Å, 0.115

## CCC[C@@H](C(=O)O)[S@](C)=O

- 1: C1-C2-C3-C4 -173°; C2-C3-C4-C5 176°; C3-C4-C5-O6 -8°; C4-C5-O7-H19 -11°; C3-C4-S8-C9 -72°; hydrogen bond O7-H···O10 1.70 Å, 0.000
- 2: C1-C2-C3-C4 170°; C2-C3-C4-C5 -71°; C3-C4-C5-O6 -2°; C4-C5-O7-H19 -8°; C3-C4-S8-C9 -85°; hydrogen bond O7-H···O10 1.76 Å, 0.059
- 3: C1-C2-C3-C4 -179°; C2-C3-C4-C5 74°; C3-C4-C5-O6 42°; C4-C5-O7-H19 -176°; C3-C4-S8-C9 -59°, 0.097
- 4: C1-C2-C3-C4 178°; C2-C3-C4-C5 64°; C3-C4-C5-O6 -136°; C4-C5-O7-H19 178°; C3-C4-S8-C9 170°, 0.101
- 5: C1-C2-C3-C4 180°; C2-C3-C4-C5 -56°; C3-C4-C5-O6 120°; C4-C5-O7-H19 180°; C3-C4-S8-C9 166°, 0.109

## CCC[C@@H](C(=O)O)c1ccco1

- 1: C1-C2-C3-C4 -180°; C2-C3-C4-C5 176°; C3-C4-C5-O6 10°; C4-C5-O7-H21 -179°; C3-C4-C8-C9 122°, 0.000
- 2: C1-C2-C3-C4 -62°; C2-C3-C4-C5 -179°; C3-C4-C5-O6 8°; C4-C5-O7-H21 -179°; C3-C4-C8-C9 120°, 0.008
- 3: C1-C2-C3-C4 -178°; C2-C3-C4-C5 68°; C3-C4-C5-O6 22°; C4-C5-O7-H21 -177°; C3-C4-C8-C9 124°, 0.008
- 4: C1-C2-C3-C4 -178°; C2-C3-C4-C5 176°; C3-C4-C5-O6 112°; C4-C5-O7-H21 179°; C3-C4-C8-C9 130°, 0.026
- 5: C1-C2-C3-C4 64°; C2-C3-C4-C5 66°; C3-C4-C5-O6 24°; C4-C5-O7-H21 -177°; C3-C4-C8-C9 125°, 0.033